Proton affinities of COC=NO, calculated (isolated molecules, 298.15 K, machine-learned potential, ±0.4 kcal/mol)

ion formed: atom; proton affinity (kcal/mol)
COC=[NH+]O: N; 205.7
COC=N[OH2+]: O; 181.2
C[OH+]C=NO: O; 177.5